Geometry, calculated (isolated molecules, Å, at the energy minimum):

30
C12H16O2
H -1.723 -0.312 -2.506
C -2.298 0.613 0.004
H -3.387 -0.432 1.570
H -3.125 0.748 -0.697
O -2.139 0.029 3.617
C 1.431 0.115 -1.164
O -0.767 1.260 2.350
C 3.664 -0.636 0.357
C -1.797 0.649 2.469
H 4.168 -1.897 -1.307
C -2.861 0.509 1.414
H 0.477 0.523 -3.025
H -2.156 -1.496 -0.322
C 2.752 0.286 0.858
H -3.581 1.307 1.608
H -0.540 -1.535 -2.082
C 1.645 0.658 0.102
C 3.462 -1.183 -0.907
C 2.353 -0.811 -1.657
C 0.210 0.471 -1.968
C -0.922 -0.552 -1.801
H 4.526 -0.924 0.942
C -1.500 -0.624 -0.391
H -0.690 -0.785 0.326
H -0.139 1.464 -1.683
H 2.202 -1.238 -2.641
H -1.423 0.205 4.240
H -1.676 1.506 -0.057
H 0.935 1.366 0.510
H 2.898 0.716 1.839
SMILES: O=C(O)CCCCCc1ccccc1

23
C8H11FO3
C 0.595 2.104 0.607
H 0.190 1.933 1.603
H -1.663 -2.519 0.807
H -2.591 -3.327 -2.007
H -1.295 2.133 -0.451
H 2.270 0.634 2.426
O -0.200 -0.490 0.704
F -1.714 -4.063 -0.494
C 2.758 1.359 1.773
H 0.742 3.181 0.497
O 2.386 1.056 -0.559
C -1.267 -2.780 -0.169
C 1.962 1.457 0.502
C -0.348 1.588 -0.459
H -0.183 -2.796 -0.120
C -1.758 -1.833 -1.236
H 0.086 1.717 -1.451
H 3.772 1.038 1.558
C -0.644 0.117 -0.264
C -1.475 -0.517 -1.276
O -2.522 -2.382 -2.190
H 2.764 2.317 2.295
H -1.865 0.071 -2.094
SMILES: CC(=O)CCC(=O)/C=C(/O)CF

21
C6H9NO5
H -2.649 2.360 0.169
H 2.797 0.119 0.204
C 1.894 0.318 -0.365
C -2.330 1.944 1.110
O -3.039 1.676 3.290
O -4.343 2.676 1.866
C 1.568 -0.852 -1.254
N -3.306 2.106 2.179
O 1.575 -2.024 -0.477
H 0.253 -3.048 -1.702
H 1.243 -4.013 -0.584
H 2.329 -0.904 -2.043
H 1.976 -3.317 -2.047
C -0.208 1.188 0.219
C 1.244 -3.156 -1.250
C -1.175 1.332 1.336
O -0.382 1.609 -0.898
H 0.595 -0.707 -1.734
O 0.878 0.531 0.632
H -0.928 0.939 2.310
H 2.007 1.222 -0.961
SMILES: COCCOC(=O)/C=C/[N+](=O)[O-]

23
C7H10O5S
C 2.518 0.835 -1.913
O 3.336 2.124 0.194
H -1.596 -1.209 -0.734
C -1.112 -1.319 1.297
H 1.798 0.069 -2.187
S 2.242 1.314 -0.240
C 1.081 -1.018 0.413
H 2.371 1.739 -2.501
H -1.339 0.360 0.009
C -1.802 -0.615 0.160
C -3.276 -0.501 0.397
C 2.337 -0.231 0.666
O 0.891 1.783 -0.119
O 0.850 -1.605 -0.610
O -1.594 -2.054 2.091
H -3.417 1.584 0.127
H -3.804 -1.419 0.620
C -3.931 0.655 0.337
H 3.216 -0.774 0.329
H 2.437 0.063 1.708
H -4.998 0.701 0.498
H 3.539 0.479 -2.011
O 0.252 -0.960 1.469
SMILES: C=CCC(=O)OC(=O)CS(C)(=O)=O